**Calculated conformers (gas phase, atoms numbered as in the SMILES, hydrogens last, ±0.004 eV)**

CC(C)O[C@@](F)(c1ccc2c(c1)CCC[C@H](N)O2)c1cnccn1

| conformer | shape | ΔE (eV) |
| --- | --- | --- |
| 1 | C1-C2-O4-C5 133°; C2-O4-C5-F6 63°; O4-C5-C7-C8 33°; C15-C16-N17-H42 -177°; O4-C5-C19-C20 135° | 0.000 |
| 2 | C1-C2-O4-C5 100°; C2-O4-C5-F6 -64°; O4-C5-C7-C8 -137°; C15-C16-N17-H42 -177°; O4-C5-C19-C20 118° | 0.006 |
| 3 | C1-C2-O4-C5 101°; C2-O4-C5-F6 -63°; O4-C5-C7-C8 47°; C15-C16-N17-H42 -176°; O4-C5-C19-C20 120° | 0.016 |
| 4 | C1-C2-O4-C5 -137°; C2-O4-C5-F6 -62°; O4-C5-C7-C8 -138°; C15-C16-N17-H42 -60°; O4-C5-C19-C20 113° | 0.063 |
| 5 | C1-C2-O4-C5 -136°; C2-O4-C5-F6 -62°; O4-C5-C7-C8 50°; C15-C16-N17-H42 178°; O4-C5-C19-C20 0° | 0.181 |

CN[C@@H]1CCCO[C@H]1CC1CCCC1

| conformer | shape | ΔE (eV) |
| --- | --- | --- |
| 1 | C1-N2-C3-C4 75°; O7-C8-C9-C10 -69°; C8-C9-C10-C11 -171°; N2 on C3 equatorial; C9 on C8 equatorial | 0.000 |
| 2 | C1-N2-C3-C4 71°; O7-C8-C9-C10 69°; C8-C9-C10-C11 -68°; N2 on C3 equatorial; C9 on C8 equatorial | 0.006 |
| 3 | C1-N2-C3-C4 -125°; O7-C8-C9-C10 40°; C8-C9-C10-C11 -178°; N2 on C3 equatorial; C9 on C8 equatorial | 0.031 |
| 4 | C1-N2-C3-C4 -71°; O7-C8-C9-C10 -59°; C8-C9-C10-C11 -61° | 0.129 |
| 5 | C1-N2-C3-C4 64°; O7-C8-C9-C10 -163°; C8-C9-C10-C11 -99°; N2 on C3 equatorial; C9 on C8 equatorial | 0.149 |

CC(=O)Nc1ncccc1P(C)C

| conformer | shape | ΔE (eV) |
| --- | --- | --- |
| 1 | C1-C2-N4-C5 168°; C2-N4-C5-N6 -127°; C9-C10-P11-C12 -38° | 0.000 |
| 2 | C1-C2-N4-C5 167°; C2-N4-C5-N6 -126°; C9-C10-P11-C12 -38° | 0.002 |
| 3 | C1-C2-N4-C5 0°; C2-N4-C5-N6 1°; C9-C10-P11-C12 52° | 0.012 |
| 4 | C1-C2-N4-C5 0°; C2-N4-C5-N6 7°; C9-C10-P11-C12 124° | 0.107 |
| 5 | C1-C2-N4-C5 -167°; C2-N4-C5-N6 132°; C9-C10-P11-C12 139° | 0.120 |

O/N=C/c1cnc(O)nc1

| conformer | shape | ΔE (eV) |
| --- | --- | --- |
| 1 | H11-O1-N2-C3 179°; N2-C3-C4-C5 179°; N6-C7-O8-H14 180° | 0.000 |
| 2 | H11-O1-N2-C3 -180°; N2-C3-C4-C5 0°; N6-C7-O8-H14 -180° | 0.003 |

C=C[C@@H](CC#N)C[C@@H](C=C)C1CCC1

| conformer | shape | ΔE (eV) |
| --- | --- | --- |
| 1 | C1-C2-C3-C4 118°; C2-C3-C4-C5 67°; C2-C3-C7-C8 172°; C3-C7-C8-C9 77°; C7-C8-C9-C10 -133° | 0.000 |
| 2 | C1-C2-C3-C4 115°; C2-C3-C4-C5 -64°; C2-C3-C7-C8 61°; C3-C7-C8-C9 69°; C7-C8-C9-C10 14° | 0.023 |
| 3 | C1-C2-C3-C4 118°; C2-C3-C4-C5 -176°; C2-C3-C7-C8 68°; C3-C7-C8-C9 67°; C7-C8-C9-C10 19° | 0.026 |
| 4 | C1-C2-C3-C4 123°; C2-C3-C4-C5 180°; C2-C3-C7-C8 -77°; C3-C7-C8-C9 61°; C7-C8-C9-C10 -130° | 0.075 |
| 5 | C1-C2-C3-C4 118°; C2-C3-C4-C5 63°; C2-C3-C7-C8 65°; C3-C7-C8-C9 67°; C7-C8-C9-C10 17° | 0.083 |

C=C[C@@H](CC#N)C[C@H](C=C)C1CCC1

| conformer | shape | ΔE (eV) |
| --- | --- | --- |
| 1 | C1-C2-C3-C4 -122°; C2-C3-C4-C5 -56°; C2-C3-C7-C8 177°; C3-C7-C8-C9 -55°; C7-C8-C9-C10 126° | 0.000 |
| 2 | C1-C2-C3-C4 -117°; C2-C3-C4-C5 -160°; C2-C3-C7-C8 168°; C3-C7-C8-C9 -63°; C7-C8-C9-C10 122° | 0.026 |
| 3 | C1-C2-C3-C4 -5°; C2-C3-C4-C5 74°; C2-C3-C7-C8 -180°; C3-C7-C8-C9 -64°; C7-C8-C9-C10 -18° | 0.027 |
| 4 | C1-C2-C3-C4 112°; C2-C3-C4-C5 -175°; C2-C3-C7-C8 65°; C3-C7-C8-C9 -165°; C7-C8-C9-C10 -9° | 0.035 |
| 5 | C1-C2-C3-C4 -4°; C2-C3-C4-C5 -68°; C2-C3-C7-C8 -60°; C3-C7-C8-C9 -77°; C7-C8-C9-C10 131° | 0.059 |